Computed bond lengths and angles (gas phase, atoms numbered as in the SMILES, hydrogens last)

CN(C)c1cn(C(=O)N[C@@]2(C(C)(C)/C=N\O)[C@@H](O)[C@@H]2F)cn1:

bond     length (Å)
C1-N2    1.444
N2-C3    1.454
N2-C4    1.380
C4:C5    1.372
C5:N6    1.399
N6-C7    1.404
C7=O8    1.216
C7-N9    1.355
N9-C10   1.435
C10-C11  1.540
C11-C12  1.535
C11-C13  1.536
C11-C14  1.518
C14=N15  1.276
N15-O16  1.401
C10-C17  1.525
C17-O18  1.382
C17-C19  1.480
C19-F20  1.366
N6:C21   1.367
C21:N22  1.303
N22:C4   1.383
C19-C10  1.511
C1-H23   1.099
C1-H24   1.089
C1-H25   1.087
C3-H26   1.097
C3-H27   1.088
C3-H28   1.084
C5-H29   1.073
N9-H30   1.005
C12-H31  1.089
C12-H32  1.090
C12-H33  1.091
C13-H34  1.083
C13-H35  1.091
C13-H36  1.089
C14-H37  1.083
O16-H38  0.960
C17-H39  1.082
O18-H40  0.966
C19-H41  1.080
C21-H42  1.075

angle      value (degrees)
C1-N2-C3   114.3
C1-N2-C4   114.4
C3-N2-C4   115.8
N2-C4-C5   128.7
N2-C4-N22  120.6
C5-C4-N22  110.6
C4-C5-N6   104.9
C5-N6-C7   130.5
C5-N6-C21  106.5
C7-N6-C21  123.0
N6-C7-O8   120.6
N6-C7-N9   114.0
O8-C7-N9   125.4
C7-N9-C10  122.8

CN(C)c1cn([C@@H](Nc2nsc(OC(F)(F)F)n2)S(C)(=O)=O)cn1:

bond     length (Å)
C1-N2    1.454
N2-C3    1.446
N2-C4    1.384
C4:C5    1.376
C5:N6    1.391
N6-C7    1.435
C7-N8    1.423
N8-C9    1.368
C9:N10   1.311
N10:S11  1.658
S11:C12  1.715
C12-O13  1.349
O13-C14  1.377
C14-F15  1.320
C14-F16  1.319
C14-F17  1.317
C12:N18  1.292
C7-S19   1.828
S19-C20  1.763
S19=O21  1.429
S19=O22  1.437
N6:C23   1.358
C23:N24  1.309
N24:C4   1.378
N18:C9   1.373
C1-H25   1.097
C1-H26   1.088
C1-H27   1.084
C3-H28   1.089
C3-H29   1.087
C3-H30   1.099
C5-H31   1.073
C7-H32   1.089
N8-H33   1.009
C20-H34  1.088
C20-H35  1.086
C20-H36  1.087
C23-H37  1.078

angle      value (degrees)
C1-N2-C3   113.8
C1-N2-C4   115.2
C3-N2-C4   114.0
N2-C4-C5   128.5
N2-C4-N24  120.9
C5-C4-N24  110.6
C4-C5-N6   104.7
C5-N6-C7   127.2
C5-N6-C23  106.9
C7-N6-C23  125.7
N6-C7-N8   115.4
N6-C7-S19  111.0
N8-C7-S19  104.8
C7-N8-C9   119.1